Calculated geometry (isolated molecules, Å, at the energy minimum)

44
C17H21N3O3
C 2.155 2.410 4.306
H 0.176 -1.947 -1.147
H -1.329 2.049 -1.482
H 0.418 -1.826 3.413
C 1.218 2.881 3.397
C -0.698 -1.351 -1.412
C -1.580 0.999 -1.624
H -0.902 0.437 0.798
H -2.804 1.331 -3.373
O -1.566 -0.812 -5.541
C -1.934 0.741 -3.085
H 0.142 2.490 1.576
H -1.103 1.032 -3.730
O -3.640 -1.250 -5.082
H -0.734 -0.705 2.699
H 2.164 -0.703 -0.903
H -0.803 -2.439 2.291
H 2.432 1.010 -0.490
N -2.671 -2.048 0.169
H 0.757 3.848 3.547
H 3.199 -0.281 0.445
C 0.864 2.117 2.287
C 0.836 -1.432 1.375
C -1.793 -1.777 -0.535
C 1.113 0.003 0.869
C -2.218 -0.737 -3.306
N -2.499 -0.959 -4.765
N -0.085 0.529 0.204
H -1.258 -2.654 -3.051
H -2.445 0.784 -0.988
H 3.479 0.791 4.800
H 0.461 0.395 -1.785
C -0.147 -1.601 2.509
C 2.297 0.007 -0.089
H -0.174 -1.335 -3.493
H -3.132 -1.043 -2.802
C 2.395 0.406 2.994
H 2.862 -0.560 2.842
C -1.040 -1.599 -2.886
C 2.746 1.167 4.100
C 1.448 0.871 2.077
H 2.425 3.004 5.168
O 1.369 -2.394 0.863
C -0.400 0.152 -1.160
SMILES: CC(=O)[C@@](C)(N[C@@H]1CC[C@@H]([N+](=O)[O-])C[C@@H]1C#N)c1ccccc1